# Reaction enthalpies from bond strengths, calculated (gas phase, 298.15 K, bond dissociation enthalpies in kcal/mol, ±0.6 kcal/mol)

CC(C)c1cc(N(C)C)[nH]n1 + chlorine, ClCl → CC(CCl)c1cc(N(C)C)[nH]n1 + hydrogen chloride, Cl: ΔH -29.2 kcal/mol
  broken: C-H in CC(C)c1cc(N(C)C)[nH]n1 101.8, Cl-Cl in chlorine, ClCl 57.8
  formed: C-Cl in CC(CCl)c1cc(N(C)C)[nH]n1 85.8, H-Cl in hydrogen chloride, Cl 103.0